Computed tautomers (gas phase, 298.15 K, ±1.7 kJ/mol):

tautomer A: tautomer B | ΔH (A to B) (kJ/mol) | ΔG (A to B) (kJ/mol)
CC(C)c1coc(=S)[nH]1: CC(C)c1coc(S)n1 | 9.0 | 6.7